## Calculated reaction enthalpies from bond strengths (gas phase, 298.15 K, bond dissociation enthalpies in kJ/mol, from a machine-learned potential, ±2 kJ/mol)

NCCC(=O)CCO + F -> NCCC(=O)CF + CO; broken C-C in NCCC(=O)CCO 348.6, F-H in F 570.3; formed C-F in NCCC(=O)CF 433.6, C-H in CO 401.6; ΔH 918.9 - 835.2 = 83.7 kJ/mol